Computed reaction energies (isolated molecules, 298.15 K, from a machine-learned potential, ±0.03 eV)

reaction                                                                                 type                                             ΔH (eV)  Gibbs energy of reaction (eV)
CS(=O)(=O)c1ncn[nH]1 + O[N+](=O)[O-] = CS(=O)(=O)c1nc([N+](=O)[O-])n[nH]1 + O            nitration of the aromatic ring with nitric acid  -0.904   -0.845
CS(=O)(=O)c1ncnc(O)n1 + O[N+](=O)[O-] = CS(=O)(=O)c1nc(O)nc([N+](=O)[O-])n1 + O          nitration of the aromatic ring with nitric acid  -0.899   -0.840
CS(=O)(=O)c1ncnc2ncsc12 + ClCl = CS(=O)(=O)c1ncnc2nc(Cl)sc12 + Cl                        chlorination of the aromatic ring                -1.190   -1.167
CS(=O)(=O)c1ncon1 + ClCl = O=S(=O)(CCl)c1ncon1 + Cl                                      chlorination of a saturated carbon               -0.939   -0.917
CS(=O)(=O)c1nncc(C(F)CO)c1F = CS(=O)(=O)c1nncc(C(F)C=O)c1F + [H][H]                      loss of hydrogen from the alcohol                1.032    0.639
CS(=O)(=O)c1nnco1 + ClCl = O=S(=O)(CCl)c1nnco1 + Cl                                      chlorination of a saturated carbon               -0.900   -0.872
CS(=O)(=O)c1nnnc2c3c(ncc12)CCCC3 + ClCl = CS(=O)(=O)c1nnnc2c3c(ncc12)CCC(Cl)C3 + Cl      chlorination of a saturated carbon               -1.345   -1.308
CS(=O)(=O)c1nnnn1C(=CCl)C(=O)OC(F)F + ClCl = O=C(OC(F)F)C(=CCl)n1nnnc1S(=O)(=O)CCl + Cl  chlorination of a saturated carbon               -0.860   -0.825